Computed bond strengths of CCCC(C(=O)NCC=O)C1CC1 (isolated molecules, 298.15 K, ±0.6 kcal/mol)

bond: radicals formed, bond dissociation enthalpy (kcal/mol)
- C-C: [CH3] + [CH2]CC(C(=O)NCC=O)C1CC1, 89.2
- C-C: [CH2]C + [CH2]C(C(=O)NCC=O)C1CC1, 89.5
- C-C: [CH2]CC + O=CCNC(=O)[CH]C1CC1, 81.9
- C-C: CCC[CH]C1CC1 + O=[C]NCC=O, 86.1
- C-N: CCCC([C]=O)C1CC1 + [NH]CC=O, 98.1
- C-N: CCCC(C([NH])=O)C1CC1 + [CH2]C=O, 89.6
- C-C: [CH2]NC(=O)C(CCC)C1CC1 + [CH]=O, 77.5
- C-C: CCC[CH]C(=O)NCC=O + [CH]1CC1, 92.2
- C-H: [CH2]CCC(C(=O)NCC=O)C1CC1 + [H], 100.7
- C-H: C[CH]CC(C(=O)NCC=O)C1CC1 + [H], 98.4
- C-H: CC[CH]C(C(=O)NCC=O)C1CC1 + [H], 99.8
- C-H: CCC[C](C(=O)NCC=O)C1CC1 + [H], 92.3
- N-H: CCCC(C(=O)[N]CC=O)C1CC1 + [H], 109.0
- C-H: CCCC(C(=O)N[CH]C=O)C1CC1 + [H], 79.8
- C-H: CCCC(C(=O)NC[C]=O)C1CC1 + [H], 90.5
- C-H: CCCC([C]1CC1)C(=O)NCC=O + [H], 106.2
- C-H: CCCC(C(=O)NCC=O)C1[CH]C1 + [H], 108.2